# Enthalpies of isomers, computed (isolated molecules, 298.15 K)

## C8H6O2S (±2 kJ/mol)

| isomer | relative enthalpy (kJ/mol) |
| --- | --- |
| C#Cc1cscc1C(=O)OC | 138.4 |
| Oc1cc2ccc(S)cc2o1 | 0.0 |
| Oc1ccc2cc(S)oc2c1 | 5.3 |
| C#Cc1ccc(CC(=O)O)s1 | 98.5 |
| C#Cc1cscc1OC(C)=O | 139.1 |
| C#CCc1ccc(C(=O)O)s1 | 100.2 |
| Oc1ccc(-c2ccco2)s1 | 70.2 |
| C#Cc1ccc(OC(C)=O)s1 | 153.7 |

## C9H16BNO2 (±1 kJ/mol)

| isomer | relative enthalpy (kJ/mol) |
| --- | --- |
| C=C[C@H](N/C=C/C1CCC1)B(O)O | 0.0 |
| C=C[C@H](N/C=C\C1CCC1)B(O)O | 12.5 |